**Electron affinities of radicals, calculated (isolated molecules, 298.15 K, from a machine-learned potential, ±0.5 kcal/mol)**

radical	anion	electron affinity (kcal/mol)
[CH2]C(=O)NCC(O)CC=C	C=CCC(O)CNC([CH2-])=O	46.1
C=CCC(O)CO[O]	C=CCC(O)CO[O-]	47.8
C=CCC([O])COC	C=CCC([O-])COC	51.1
[CH2]C(=O)OCC(O)CC=C	C=CCC(O)COC([CH2-])=O	53.4
C=CCC([O])CCc1ccccc1	C=CCC([O-])CCc1ccccc1	54.2
C=CCC([O])COC(C)=O	C=CCC([O-])COC(C)=O	56.0
C=CCC(O)C[S]	C=CCC(O)C[S-]	58.3
C=CCC(O)CC[O]	C=CCC(O)CC[O-]	60.6
C=CCC([O])CNC(C)=O	C=CCC([O-])CNC(C)=O	62.4
C=CCC([O])CCO	C=CCC([O-])CCO	63.9
C=CCC([O])COO	C=CCC([O-])COO	67.7
C=CCC(O)C[N]C(C)=O	C=CCC(O)C[N-]C(C)=O	71.3
C=CCC(O)COS([O])(=O)=O	C=CCC(O)COS(=O)(=O)[O-]	119.3